**Proton affinities of COP(=O)(OC)OCCl (calculated, isolated molecules, 298.15 K, ±2 kJ/mol)**

ion formed: atom; proton affinity (kJ/mol)
COP(=[OH+])(OC)OCCl: O; 875.5
COP(=O)(OCCl)[OH+]C: O; 761.0
COP(=O)(OC)[OH+]CCl: O; 738.9